Calculated positions (Å), relaxed molecules. Atoms in the order of the SMILES, hydrogens last

NC(=O)c1ccnc(C(N)=O)n1

{"atoms": ["N", "C", "O", "C", "C", "C", "N", "C", "C", "N", "O", "N", "H", "H", "H", "H", "H", "H"],
 "positions": [[-2.41, -1.859, 0.647], [-2.362, -0.562, 0.996], [-3.232, 0.043, 1.597], [-1.092, 0.132, 0.57], [-0.906, 1.476, 0.859], [0.289, 2.034, 0.436], [1.214, 1.325, -0.215], [0.927, 0.042, -0.442], [1.963, -0.783, -1.184], [3.061, -0.078, -1.529], [1.787, -1.957, -1.428], [-0.183, -0.592, -0.079], [-3.216, -2.4, 0.895], [-1.632, -2.265, 0.155], [-1.666, 2.031, 1.386], [0.522, 3.075, 0.619], [3.803, -0.55, -2.01], [3.133, 0.889, -1.272]]}

Double bonds: C2=O3, C9=O11
Aromatic bonds: C4:C5, C4:N12, C5:C6, C6:N7, N7:C8, C8:N12

CC(=O)NCCc1ccccc1

{"atoms": ["C", "C", "O", "N", "C", "C", "C", "C", "C", "C", "C", "C", "H", "H", "H", "H", "H", "H", "H", "H", "H", "H", "H", "H", "H"],
 "positions": [[-1.633, 2.974, -0.526], [-0.187, 2.548, -0.599], [0.711, 3.227, -0.133], [0.05, 1.367, -1.229], [1.375, 0.783, -1.235], [1.742, 0.131, 0.101], [0.778, -0.957, 0.477], [0.887, -2.23, -0.085], [-0.036, -3.226, 0.215], [-1.091, -2.959, 1.083], [-1.211, -1.695, 1.649], [-0.282, -0.704, 1.347], [-2.312, 2.272, -1.005], [-1.908, 3.084, 0.521], [-1.73, 3.948, -0.999], [-0.735, 0.777, -1.435], [1.409, 0.044, -2.036], [2.086, 1.575, -1.462], [1.758, 0.906, 0.866], [2.752, -0.274, 0.018], [1.71, -2.445, -0.757], [0.07, -4.208, -0.224], [-1.808, -3.732, 1.32], [-2.024, -1.483, 2.329], [-0.373, 0.277, 1.797]]}

Double bond: C2=O3
Aromatic bonds: C7:C8, C7:C12, C8:C9, C9:C10, C10:C11, C11:C12

CC(=O)[C@H]1CC[C@H](P(C)C)C1=O

{"atoms": ["C", "C", "O", "C", "C", "C", "C", "P", "C", "C", "C", "O", "H", "H", "H", "H", "H", "H", "H", "H", "H", "H", "H", "H", "H", "H", "H"],
 "positions": [[0.109, -3.464, 1.654], [-0.788, -2.596, 0.819], [-1.99, -2.573, 0.949], [-0.089, -1.711, -0.213], [-1.05, -1.094, -1.221], [-1.492, 0.227, -0.575], [-0.234, 0.748, 0.13], [0.857, 1.707, -1.045], [2.12, 2.308, 0.139], [-0.164, 3.23, -1.167], [0.504, -0.509, 0.541], [1.41, -0.574, 1.338], [0.509, -4.26, 1.024], [-0.452, -3.897, 2.475], [0.955, -2.882, 2.019], [0.734, -2.278, -0.649], [-1.895, -1.746, -1.426], [-0.522, -0.893, -2.152], [-2.271, 0.027, 0.162], [-1.894, 0.927, -1.304], [-0.424, 1.367, 1.008], [2.722, 1.474, 0.493], [1.664, 2.801, 0.999], [2.771, 3.015, -0.374], [-1.056, 3.048, -1.763], [-0.455, 3.601, -0.183], [0.423, 3.996, -1.675]]}

Double bonds: C2=O3, C11=O12

C#CC/C=C/C#N

{"atoms": ["C", "C", "C", "C", "C", "C", "N", "H", "H", "H", "H", "H"],
 "positions": [[-1.607, -1.74, 1.121], [-1.039, -0.678, 1.138], [-0.34, 0.603, 1.133], [0.508, 0.84, -0.082], [0.633, -0.02, -1.096], [1.46, 0.273, -2.224], [2.128, 0.497, -3.144], [-2.115, -2.673, 1.123], [-1.068, 1.413, 1.217], [0.291, 0.675, 2.022], [1.041, 1.78, -0.111], [0.111, -0.967, -1.097]]}

Double bond: C4=C5
Triple bonds: C1#C2, C6#N7

Cc1ccc(-c2ccc(C(F)(F)F)cc2)o1

{"atoms": ["C", "C", "C", "C", "C", "C", "C", "C", "C", "C", "F", "F", "F", "C", "C", "O", "H", "H", "H", "H", "H", "H", "H", "H", "H"],
 "positions": [[1.226, -3.401, -2.689], [1.091, -1.951, -2.418], [1.391, -0.832, -3.126], [1.015, 0.28, -2.312], [0.51, -0.241, -1.159], [-0.035, 0.355, 0.05], [-0.112, 1.746, 0.176], [-0.631, 2.321, 1.324], [-1.083, 1.512, 2.362], [-1.598, 2.137, 3.622], [-2.482, 1.351, 4.247], [-2.198, 3.31, 3.391], [-0.608, 2.377, 4.498], [-1.011, 0.129, 2.25], [-0.49, -0.447, 1.1], [0.553, -1.605, -1.215], [1.859, -3.88, -1.943], [0.254, -3.892, -2.672], [1.672, -3.548, -3.669], [1.826, -0.805, -4.11], [1.108, 1.324, -2.554], [0.233, 2.38, -0.628], [-0.691, 3.396, 1.412], [-1.365, -0.497, 3.055], [-0.438, -1.521, 1.01]]}

Aromatic bonds: C2:C3, C2:O16, C3:C4, C4:C5, C5:O16, C6:C7, C6:C15, C7:C8, C8:C9, C9:C14, C14:C15

COCCC(=O)/N=C/CC(C)=O

{"atoms": ["C", "O", "C", "C", "C", "O", "N", "C", "C", "C", "C", "O", "H", "H", "H", "H", "H", "H", "H", "H", "H", "H", "H", "H", "H"],
 "positions": [[-1.86, 1.859, 0.367], [-1.323, 0.66, -0.148], [-2.337, -0.269, -0.476], [-1.668, -1.527, -0.997], [-0.789, -2.109, 0.087], [-1.22, -2.784, 0.991], [0.58, -1.804, -0.06], [1.109, -1.114, 0.866], [2.532, -0.663, 0.792], [2.54, 0.845, 0.546], [2.192, 1.294, -0.845], [2.766, 1.619, 1.448], [-2.505, 2.348, -0.369], [-1.024, 2.513, 0.603], [-2.439, 1.672, 1.275], [-3.002, 0.151, -1.239], [-2.935, -0.503, 0.411], [-1.077, -1.295, -1.88], [-2.433, -2.26, -1.248], [0.524, -0.767, 1.721], [3.038, -0.845, 1.738], [3.026, -1.188, -0.024], [2.233, 2.376, -0.905], [2.879, 0.85, -1.566], [1.189, 0.943, -1.093]]}

Double bonds: C5=O6, N7=C8, C10=O12